Enthalpies of isomers of C13H16N4O4 (computed, isolated molecules, 298.15 K, from a machine-learned potential, ±1.3 kJ/mol)

isomer: enthalpy above the lowest of these (kJ/mol)
O=C(N[C@H]1OC[C@H]2CCC[C@@H]2O1)c1cc(/C=N\O)ncn1: 28
O=C(N[C@H]1OC[C@@H]2CCC[C@H]2O1)c1cc(/C=N\O)ncn1: 15
O=C(N[C@H]1OC[C@H]2CCC[C@H]2O1)c1cc(/C=N/O)ncn1: 3
O=C(N[C@H]1OC[C@H]2CCC[C@H]2O1)c1cc(/C=N\O)ncn1: 0